Binding of pairs of molecules (calculated, gas phase, best geometry found, against the relaxed molecules far apart, ±0.004 eV)

{"pair": "C[C@@H](CN)CO with water (O)", "interaction_energy_ev": -0.111, "closest_contact": "O···H 1.94 Å"}
{"pair": "[SiH3]c1cc[nH]n1 with acetylene (C#C)", "interaction_energy_ev": -0.208, "closest_contact": "N···H 2.42 Å"}
{"pair": "C=C(C)[P@@H]CN with methyl formate (COC=O)", "interaction_energy_ev": -0.221, "closest_contact": "N···H 2.44 Å"}
{"pair": "N#C/C=C/Br with hydrogen fluoride (F)", "interaction_energy_ev": -0.354, "closest_contact": "N···H 1.83 Å"}